Effects of one substituent (computed, isolated molecules, 298.15 K, ±0.5 kcal/mol):

Bond dissociation enthalpy:

{"substituent": "dimethylamino", "molecule": "COC(=O)c1ccncc1N(C)C", "product": "COC(=O)c1ccn[c]c1N(C)C + [H]", "bond_dissociation_enthalpy_kcal_per_mol": 104.4}
{"substituent": "methoxy", "molecule": "COC(=O)c1ccncc1OC", "product": "COC(=O)c1ccn[c]c1OC + [H]", "bond_dissociation_enthalpy_kcal_per_mol": 105.0}
{"substituent": "isopropyl", "molecule": "COC(=O)c1ccncc1C(C)C", "product": "COC(=O)c1ccn[c]c1C(C)C + [H]", "bond_dissociation_enthalpy_kcal_per_mol": 105.9}
{"substituent": "cyclopropyl", "molecule": "COC(=O)c1ccncc1C1CC1", "product": "COC(=O)c1ccn[c]c1C1CC1 + [H]", "bond_dissociation_enthalpy_kcal_per_mol": 106.0}
{"substituent": "amino", "molecule": "COC(=O)c1ccncc1N", "product": "COC(=O)c1ccn[c]c1N + [H]", "bond_dissociation_enthalpy_kcal_per_mol": 106.1}
{"substituent": "H", "molecule": "COC(=O)c1ccncc1", "product": "COC(=O)c1c[c]ncc1 + [H]", "bond_dissociation_enthalpy_kcal_per_mol": 107.7}
{"substituent": "ethynyl", "molecule": "C#Cc1cnccc1C(=O)OC", "product": "C#Cc1[c]nccc1C(=O)OC + [H]", "bond_dissociation_enthalpy_kcal_per_mol": 108.6}
{"substituent": "bromo", "molecule": "COC(=O)c1ccncc1Br", "product": "COC(=O)c1ccn[c]c1Br + [H]", "bond_dissociation_enthalpy_kcal_per_mol": 108.6}

{"substituent": "propynyl", "molecule": "CC#CC=C=CC(C)=O", "product": "CC#C[C]=C=CC(C)=O + [H]", "bond_dissociation_enthalpy_kcal_per_mol": 80.0}
{"substituent": "2-furyl", "molecule": "CC(=O)C=C=Cc1ccco1", "product": "CC(=O)C=C=[C]c1ccco1 + [H]", "bond_dissociation_enthalpy_kcal_per_mol": 84.0}
{"substituent": "vinyl", "molecule": "C=CC=C=CC(C)=O", "product": "C=C[C]=C=CC(C)=O + [H]", "bond_dissociation_enthalpy_kcal_per_mol": 84.3}
{"substituent": "methyl", "molecule": "CC=C=CC(C)=O", "product": "C[C]=C=CC(C)=O + [H]", "bond_dissociation_enthalpy_kcal_per_mol": 84.8}
{"substituent": "dimethylamino", "molecule": "CC(=O)C=C=CN(C)C", "product": "CC(=O)C=C=[C]N(C)C + [H]", "bond_dissociation_enthalpy_kcal_per_mol": 85.5}
{"substituent": "H", "molecule": "C=C=CC(C)=O", "product": "[CH]=C=CC(C)=O + [H]", "bond_dissociation_enthalpy_kcal_per_mol": 88.5}

Hydrogenation of the C=N bond with [H][H]:

{"substituent": "bromo", "molecule": "CP(C)COC(=N)CBr", "product": "CP(C)COC(N)CBr", "reaction_enthalpy_kcal_per_mol": -15.1}
{"substituent": "acetamido", "molecule": "CC(=O)NCC(=N)OCP(C)C", "product": "CC(=O)NCC(N)OCP(C)C", "reaction_enthalpy_kcal_per_mol": -14.7}
{"substituent": "4-methoxyphenyl", "molecule": "COc1ccc(CC(=N)OCP(C)C)cc1", "product": "COc1ccc(CC(N)OCP(C)C)cc1", "reaction_enthalpy_kcal_per_mol": -14.3}
{"substituent": "phenyl", "molecule": "CP(C)COC(=N)Cc1ccccc1", "product": "CP(C)COC(N)Cc1ccccc1", "reaction_enthalpy_kcal_per_mol": -14.1}
{"substituent": "dimethylphosphino", "molecule": "CP(C)COC(=N)CP(C)C", "product": "CP(C)COC(N)CP(C)C", "reaction_enthalpy_kcal_per_mol": -13.7}
{"substituent": "vinyl", "molecule": "C=CCC(=N)OCP(C)C", "product": "C=CCC(N)OCP(C)C", "reaction_enthalpy_kcal_per_mol": -13.6}
{"substituent": "H", "molecule": "CC(=N)OCP(C)C", "product": "CC(N)OCP(C)C", "reaction_enthalpy_kcal_per_mol": -13.0}
{"substituent": "cyclopropyl", "molecule": "CP(C)COC(=N)CC1CC1", "product": "CP(C)COC(N)CC1CC1", "reaction_enthalpy_kcal_per_mol": -12.3}